Computed bond dissociation enthalpies of CC(C)(C)c1cccc2ccc(Br)cc12 (isolated molecules, 298.15 K, from a machine-learned potential, ±3 kJ/mol):

bond	radicals formed	bond dissociation enthalpy (kJ/mol)
C-H	CC(C)(C)c1cccc2c[c]c(Br)cc12 + [H] (hydrogen atom)	478.3
C-H	CC(C)(C)c1cc[c]c2ccc(Br)cc12 + [H] (hydrogen atom)	474.5
C-H	CC(C)(C)c1cccc2[c]cc(Br)cc12 + [H] (hydrogen atom)	472.3
C-H	CC(C)(C)c1c[c]cc2ccc(Br)cc12 + [H] (hydrogen atom)	471.4
C-H	CC(C)(C)c1[c]ccc2ccc(Br)cc12 + [H] (hydrogen atom)	460.3
C-H	CC(C)(C)c1cccc2ccc(Br)[c]c12 + [H] (hydrogen atom)	456.2
C-H	[CH2]C(C)(C)c1cccc2ccc(Br)cc12 + [H] (hydrogen atom)	416.5
C-C	C[C](C)C (tert-butyl radical) + Brc1ccc2ccc[c]c2c1	393.3
C-Br	CC(C)(C)c1cccc2cc[c]cc12 + [Br] (bromine atom)	344.8
C-C	[CH3] (methyl radical) + C[C](C)c1cccc2ccc(Br)cc12	310.0